Acidities, computed (gas phase, 298.15 K, ±2 kJ/mol):

C=CC1CCCCC1O

ion formed: atom; deprotonation enthalpy (kJ/mol)
C=CC1CCCCC1[O-]: O; 1558

C=CC1CCCCC1OC(C)=O

C=CC1CCCCC1OC([CH2-])=O: C; 1548

C=CC1CCCCC1S(C)(=O)=O

C=CC1CCCCC1S([CH2-])(=O)=O: C; 1528
C=CC1CCCC[C-]1S(C)(=O)=O: C; 1534